## Vibrations, calculated (gas phase, harmonic)

### C=C[C@@H](N/C=C/Cl)C(N)=O, C6H9ClN2O

Frequencies (harmonic, cm-1): 50, 71, 92, 116, 158, 227, 253, 272, 290, 318, 373, 444, 479, 542, 571, 633, 662, 685, 712, 745, 874, 928, 950, 953, 979, 1026, 1085, 1121, 1162, 1251, 1269, 1287, 1311, 1333, 1337, 1385, 1460, 1507, 1623, 1685, 1690, 1770, 2949, 3139, 3169, 3197, 3238, 3247, 3551, 3604, 3740
Zero-point energy: 391.8 kJ/mol
Entropy at 298.15 K (vibrations below 60 cm^-1 counted as 60): 436.3 J/(mol K)
Rotational constants (GHz): 2.160, 0.530, 0.445

### C=C[C@@H](N/C=C\Cl)C(N)=O, C6H9ClN2O

Frequencies (harmonic, cm-1): 42, 50, 70, 113, 124, 230, 237, 320, 345, 368, 449, 477, 500, 556, 597, 653, 673, 683, 734, 770, 805, 912, 935, 948, 989, 1032, 1045, 1098, 1139, 1206, 1258, 1265, 1311, 1338, 1365, 1386, 1455, 1485, 1598, 1688, 1704, 1769, 3031, 3150, 3193, 3194, 3243, 3264, 3533, 3597, 3739
Zero-point energy: 392.8 kJ/mol
Entropy at 298.15 K (vibrations below 60 cm^-1 counted as 60): 436.4 J/(mol K)
Rotational constants (GHz): 1.973, 0.595, 0.520

### C=C[C@@H](N/C=C/Cl)OC(C)=O, C7H10ClNO2

Frequencies (harmonic, cm-1): 30, 57, 88, 90, 110, 126, 131, 196, 232, 275, 343, 367, 407, 412, 538, 580, 613, 662, 726, 765, 791, 878, 913, 935, 960, 967, 984, 1021, 1033, 1063, 1074, 1144, 1237, 1256, 1295, 1317, 1325, 1350, 1409, 1421, 1446, 1480, 1487, 1505, 1698, 1702, 1785, 3066, 3091, 3142, 3157, 3182, 3186, 3210, 3212, 3253, 3575
Zero-point energy: 432.5 kJ/mol
Entropy at 298.15 K (vibrations below 60 cm^-1 counted as 60): 468.6 J/(mol K)
Rotational constants (GHz): 1.041, 0.600, 0.437

### C=C[C@@H](N/C=C/Cl)[S@@](C)=O, C6H10ClNOS

Frequencies (harmonic, cm-1): 42, 71, 88, 121, 145, 178, 211, 223, 230, 281, 303, 348, 368, 452, 504, 538, 601, 659, 704, 740, 786, 896, 924, 942, 954, 957, 972, 1010, 1021, 1100, 1127, 1178, 1258, 1277, 1319, 1326, 1335, 1340, 1447, 1456, 1470, 1520, 1686, 1695, 3031, 3045, 3152, 3154, 3164, 3165, 3196, 3232, 3252, 3556
Zero-point energy: 405.3 kJ/mol
Entropy at 298.15 K (vibrations below 60 cm^-1 counted as 60): 456.3 J/(mol K)
Rotational constants (GHz): 1.815, 0.463, 0.409